Calculated reaction energies (gas phase, 298.15 K, machine-learned potential, ±3 kJ/mol)

reaction	ΔH (kJ/mol)	ΔG (kJ/mol)
CSc1cccc(NC(=O)CBr)c1 + ammonia, N -> CSc1cccc(NC(=O)CN)c1 + hydrogen bromide, Br	5	8
CSc1cccc(NC(=O)CBr)c1 + water, O -> CSc1cccc(N)c1 + O=C(O)CBr	31	21